# Calculated geometry (isolated molecules, Å, at the energy minimum)

51
C18H30ClNO
H -2.809 3.185 3.316
H -0.068 3.419 2.148
H 0.585 1.951 3.878
C 3.630 -2.349 -4.617
C -2.521 1.652 1.023
C 2.047 -0.424 -2.654
H -3.969 3.295 1.196
H 2.826 -0.733 -1.954
H 1.262 0.683 -0.253
C 1.739 -3.975 -4.311
C -0.390 0.271 1.613
C 1.528 -1.636 -3.466
H -0.591 -2.050 -2.707
C -1.027 1.656 1.366
C -1.084 -0.628 2.635
H 1.095 -1.300 -4.411
H -3.085 1.065 1.750
H 4.339 -3.162 -4.772
H -2.720 1.237 0.036
H 0.650 0.428 1.926
C -0.846 -0.251 4.090
H 0.929 -4.303 -3.661
H 4.172 -1.504 -4.191
N 0.704 -0.106 -0.538
C -0.368 -0.432 0.266
C -0.858 2.739 2.476
H 2.896 -3.087 -2.746
H -1.257 1.228 5.572
H -0.728 -1.648 2.476
H -1.359 -0.984 4.715
H 3.249 -2.045 -5.594
H 0.735 -2.519 -1.622
C 0.693 -0.387 -1.928
C -1.307 1.147 4.485
H 2.411 -4.820 -4.467
H -2.046 4.585 2.582
C 0.422 -1.822 -2.400
H -2.152 -0.658 2.422
H -0.528 2.063 0.479
H 0.220 -0.344 4.319
Cl -0.419 0.771 -2.798
H 2.347 0.477 -3.181
C -2.894 3.123 1.170
C 2.482 -2.786 -3.716
C -2.196 3.511 2.473
H -2.484 3.693 0.333
H -0.509 3.146 4.525
O -1.228 -1.205 -0.099
H 1.307 -3.707 -5.277
C -0.463 2.268 3.875
H -2.360 1.274 4.221

Structure: CC(C)[C@H]1C[C@@](Cl)(NC(=O)[C@@H]2CCCC[C@@H]3CCC[C@@H]32)C1

51
C18H30ClNO
H 3.266 2.390 -2.725
H 3.187 1.453 1.246
H 0.220 -0.436 1.923
O -0.506 1.067 -0.724
C -2.863 -0.098 0.516
H -4.359 -0.022 2.102
H -5.235 -1.139 -0.644
H -2.001 -1.966 2.214
C 4.114 -0.308 -2.647
H 1.549 1.872 1.679
C 2.166 0.335 -1.368
C 2.324 2.961 -0.015
H 2.215 3.817 0.652
N -0.403 -0.153 1.184
H 1.497 3.020 -0.725
H -5.708 -3.526 2.229
H -4.356 -2.924 3.187
H 4.461 2.961 0.017
C -1.751 0.077 1.559
C -3.727 -0.765 1.612
H 1.586 1.053 -1.948
H -5.809 -1.942 2.996
C -2.433 -0.987 2.433
H 5.196 -0.433 -2.678
H 3.775 4.112 -1.106
C 3.671 3.092 -0.729
C 1.952 -1.078 -1.968
H 3.353 -2.319 -3.123
C 1.684 0.443 0.073
H 2.010 -0.447 0.623
C 0.167 0.489 0.106
H -3.214 0.802 0.024
H -3.883 -2.697 0.751
C 3.356 -1.589 -2.315
H -6.231 -2.468 -0.046
H 1.423 -1.741 -1.282
H -2.448 -0.810 3.504
Cl -1.914 1.705 2.365
C -5.650 -1.596 0.255
H 1.348 -1.009 -2.872
C 3.663 0.658 -1.552
H 3.813 -2.062 -1.443
C 2.206 1.686 0.826
H 3.793 0.073 -3.622
C -5.138 -2.634 2.485
H -6.333 -0.878 0.712
H 4.942 2.248 -2.231
C -4.552 -1.980 1.239
C 3.913 2.124 -1.883
H -2.542 -0.824 -0.232
H 4.206 0.396 -0.635

Structure: CC(C)[C@H]1C[C@@](Cl)(NC(=O)[C@@H]2CCCC[C@@H]3CCC[C@H]32)C1

51
C18H30ClNO
H -3.172 5.718 -1.533
C -0.001 -3.454 2.571
C -3.099 3.653 -3.370
H 1.359 -2.083 -1.447
H -0.165 3.559 -0.435
H 2.620 -4.169 1.866
C -1.154 1.716 0.115
H -1.155 1.476 -2.031
H 0.174 -4.465 2.940
H -3.021 2.600 -3.642
C 0.637 -1.162 2.697
H 1.325 -2.653 4.089
C -2.069 4.032 -2.315
C -2.214 3.152 -1.090
H -3.203 3.287 -0.647
H 2.457 -1.927 1.924
H -2.035 6.143 -2.813
C 1.903 -4.203 1.037
H 1.160 -0.346 3.201
C 2.184 -1.611 -0.910
H -1.068 3.855 -2.728
H 1.451 -5.198 1.063
C 0.259 -0.269 -0.087
C 0.395 -2.377 3.585
C -2.182 5.505 -1.942
C 3.237 -2.675 -0.591
H 0.156 -3.110 0.432
H -2.686 0.926 -1.315
H -1.066 -3.366 2.351
H -1.321 3.812 0.906
C 1.444 -1.761 1.542
H -0.323 -0.778 2.342
H 3.888 -2.348 0.225
C 2.645 -4.053 -0.288
H 3.445 -4.796 -0.319
H -4.109 3.829 -2.995
N 0.091 1.051 0.257
O -0.610 -0.893 -0.664
C -1.117 3.248 -0.000
H 3.882 -2.780 -1.466
H 1.960 -4.305 -1.103
H 0.749 1.450 0.905
H -0.362 -2.211 4.349
H 2.272 -0.052 0.573
C 0.824 -3.156 1.294
H 2.606 -0.865 -1.587
C 1.598 -0.870 0.300
Cl -2.297 1.244 1.454
H -1.443 5.785 -1.190
C -1.882 1.648 -1.236
H -2.970 4.246 -4.276

Structure: CC(C)[C@H]1C[C@@](Cl)(NC(=O)[C@@H]2CCCC[C@H]3CCC[C@@H]32)C1